Calculated reaction thermochemistry (isolated molecules, 298.15 K, from a machine-learned potential, ±0.8 kcal/mol)

reaction: ΔH (kcal/mol); ΔG (kcal/mol); log10 K
COC(=O)C1NC(=O)C1C=O + C#N (hydrogen cyanide) -> COC(=O)C1NC(=O)C1C(O)C#N: -14.8; -2.2; 1.6
COC(=O)C1NC(=O)C1C=O + CN (methylamine) -> CN=CC1C(=O)NC1C(=O)OC + O (water): -5.6; -4.4; 3.2
COC1CC(=O)N1 + ClCl (chlorine) -> O=C1CC(OCCl)N1 + Cl (hydrogen chloride): -31.7; -31.1; 22.8
COC1CC(=O)N1 + ClCl (chlorine) -> COC1NC(=O)C1Cl + Cl (hydrogen chloride): -26.1; -25.8; 18.9
COCC1C(=O)NC1OC(C)=O + ClCl (chlorine) -> COCC1C(=O)NC1OC(=O)CCl + Cl (hydrogen chloride): -22.6; -21.6; 15.8
COCC1C(=O)NC1OC(C)=O + ClCl (chlorine) -> COCC1(Cl)C(=O)NC1OC(C)=O + Cl (hydrogen chloride): -26.8; -25.9; 19.0
COCC1C(=O)NC1Oc1ccccc1 + ClCl (chlorine) -> O=C1NC(Oc2ccccc2)C1COCCl + Cl (hydrogen chloride): -31.6; -30.5; 22.3
COCC1C(=O)NC1Oc1ccccc1 + O[N+](=O)[O-] (nitric acid) -> COCC1C(=O)NC1Oc1ccccc1[N+](=O)[O-] + O (water): -25.1; -23.5; 17.2
COCC1C(=O)NC1c1ccccc1 + ClCl (chlorine) -> COCC1C(=O)NC1c1cccc(Cl)c1 + Cl (hydrogen chloride): -29.4; -28.6; 21.0
COCC1C(=O)NC1c1ccccc1 + ClCl (chlorine) -> COCC1C(=O)NC1(Cl)c1ccccc1 + Cl (hydrogen chloride): -30.3; -29.3; 21.5
COCC1NC(=O)C1CC(=O)O + C (methane) -> CC1NC(=O)C1CC(=O)O + COC (dimethyl ether): 5.8; 4.1; -3.0
COCC1NC(=O)C1CC(=O)O + CN (methylamine) -> CNC(=O)CC1C(=O)NC1COC + O (water): -7.0; -6.6; 4.8
COCC1NC(=O)C1N + C (methane) -> CC1NC(=O)C1N + COC (dimethyl ether): 5.6; 3.4; -2.5
COCC1NC(=O)C1N + ClCl (chlorine) -> NC1C(=O)NC1COCCl + Cl (hydrogen chloride): -31.7; -31.6; 23.1
COc1ccc(C2CC(=O)N2)cc1 + ClCl (chlorine) -> COc1ccc(C2CC(=O)N2)cc1Cl + Cl (hydrogen chloride): -27.5; -26.9; 19.7
COc1ccc(C2CC(=O)N2)cc1 + O[N+](=O)[O-] (nitric acid) -> COc1ccc(C2CC(=O)N2)cc1[N+](=O)[O-] + O (water): -24.4; -23.1; 16.9